Electron affinities of radicals (calculated, gas phase, 298.15 K, ±0.03 eV)

radical	anion	electron affinity (eV)
C=Cc1cccc(C(=O)N[CH]C#N)c1	C=Cc1cccc(C(=O)N[CH-]C#N)c1	1.743
CC(C)C(C)CC[O]	CC(C)C(C)CC[O-]	1.910
O=C([CH]C1CC1)c1cccc(-c2ccccc2)c1	O=C([CH-]C1CC1)c1cccc(-c2ccccc2)c1	1.950
[CH2]C(=O)NCSCc1ccc(OC)cc1	[CH2-]C(=O)NCSCc1ccc(OC)cc1	1.999
COc1ccc(CSC[N]C(C)=O)cc1	COc1ccc(CSC[N-]C(C)=O)cc1	3.046
C1=C(Cc2ccccc2)[N]N=N1	c1ccc(Cc2cnn[n-]2)cc1	3.426
C=Cc1cccc(C(=O)[N]CC#N)c1	C=Cc1cccc(C(=O)[N-]CC#N)c1	3.665